## Bond lengths and angles, computed (isolated molecules, atoms numbered as in the SMILES, hydrogens last)

### OCCCOCc1ccc(C(F)(F)F)cc1

bond: length (Å)
O1-C2: 1.417
C2-C3: 1.521
C3-C4: 1.513
C4-O5: 1.425
O5-C6: 1.414
C6-C7: 1.509
C7:C8: 1.396
C8:C9: 1.387
C9:C10: 1.393
C10-C11: 1.499
C11-F12: 1.337
C11-F13: 1.342
C11-F14: 1.337
C10:C15: 1.388
C15:C16: 1.391
C16:C7: 1.391

angle: value (degrees)
O1-C2-C3: 112.7
C2-C3-C4: 112.5
C3-C4-O5: 108.7
C4-O5-C6: 112.7
O5-C6-C7: 112.8
C6-C7-C8: 120.1
C6-C7-C16: 120.7
C8-C7-C16: 119.2
C7-C8-C9: 120.4
C8-C9-C10: 119.7
C9-C10-C11: 119.6
C9-C10-C15: 120.4
C11-C10-C15: 119.9
C10-C11-F12: 112.1

### OCCCOCc1cccs1

bond: length (Å)
O1-C2: 1.421
C2-C3: 1.521
C3-C4: 1.511
C4-O5: 1.421
O5-C6: 1.411
C6-C7: 1.498
C7:C8: 1.365
C8:C9: 1.425
C9:C10: 1.363
C10:S11: 1.716
S11:C7: 1.724

angle: value (degrees)
O1-C2-C3: 112.3
C2-C3-C4: 112.7
C3-C4-O5: 108.4
C4-O5-C6: 112.7
O5-C6-C7: 112.5
C6-C7-C8: 128.9
C6-C7-S11: 120.2
C8-C7-S11: 110.9
C7-C8-C9: 113.1
C8-C9-C10: 112.3
C9-C10-S11: 111.7
C10-S11-C7: 92.1

### OCCOCC(F)(F)F

bond: length (Å)
O1-C2: 1.413
C2-C3: 1.507
C3-O4: 1.427
O4-C5: 1.395
C5-C6: 1.516
C6-F7: 1.331
C6-F8: 1.338
C6-F9: 1.339

angle: value (degrees)
O1-C2-C3: 111.6
C2-C3-O4: 106.4
C3-O4-C5: 115.2
O4-C5-C6: 113.1
C5-C6-F7: 112.1
C5-C6-F8: 109.6
C5-C6-F9: 112.2
F7-C6-F8: 108.0
F7-C6-F9: 107.4
F8-C6-F9: 107.4

### OCCOCC1CCC1

bond: length (Å)
O1-C2: 1.414
C2-C3: 1.507
C3-O4: 1.413
O4-C5: 1.414
C5-C6: 1.501
C6-C7: 1.544
C7-C8: 1.545
C8-C9: 1.545
C9-C6: 1.545

angle: value (degrees)
O1-C2-C3: 111.3
C2-C3-O4: 106.8
C3-O4-C5: 112.5
O4-C5-C6: 108.8
C5-C6-C7: 118.6
C5-C6-C9: 117.9
C7-C6-C9: 88.2
C6-C7-C8: 88.2
C7-C8-C9: 88.2
C8-C9-C6: 88.1